# Electron affinities of radicals (computed, gas phase, 298.15 K, ±1.9 kJ/mol)

| radical | anion | electron affinity (kJ/mol) |
| --- | --- | --- |
| [CH2]C(=O)c1ccc[nH]1 | [CH2-]C(=O)c1ccc[nH]1 | 197 |